Computed vibrations (isolated molecules, harmonic):

C=CC/C=C/C=C\C=C/c1ccc([N+](=O)[O-])cc1, C15H15NO2

Frequencies (harmonic, cm-1): 16, 26, 36, 49, 62, 76, 95, 119, 124, 182, 190, 250, 263, 286, 333, 363, 378, 399, 422, 464, 484, 521, 548, 559, 634, 636, 667, 699, 737, 757, 782, 804, 816, 851, 858, 870, 890, 904, 938, 946, 969, 988, 993, 1001, 1015, 1020, 1027, 1034, 1074, 1122, 1126, 1134, 1165, 1199, 1213, 1232, 1251, 1279, 1295, 1320, 1329, 1336, 1338, 1344, 1384, 1405, 1432, 1456, 1478, 1481, 1533, 1579, 1612, 1645, 1647, 1668, 1685, 1696, 3026, 3074, 3139, 3143, 3151, 3154, 3156, 3163, 3179, 3187, 3189, 3205, 3234, 3235, 3238
Zero-point energy: 165.8 kcal/mol
Entropy at 298.15 K (vibrations below 60 cm^-1 counted as 60): 566.9 J/(mol K)
Rotational constants (GHz): 1.505, 0.102, 0.097

C=CC/C=C/C=C\C=C\c1ccc([N+](=O)[O-])cc1, C15H15NO2

Frequencies (harmonic, cm-1): 11, 27, 30, 56, 58, 68, 112, 131, 142, 179, 194, 219, 243, 268, 317, 331, 385, 413, 416, 446, 481, 519, 523, 533, 632, 649, 687, 695, 706, 752, 774, 832, 841, 842, 857, 879, 892, 903, 931, 942, 957, 982, 993, 996, 1015, 1024, 1031, 1046, 1055, 1123, 1134, 1134, 1174, 1202, 1230, 1246, 1256, 1288, 1298, 1320, 1323, 1338, 1350, 1352, 1365, 1383, 1434, 1455, 1462, 1480, 1534, 1578, 1620, 1642, 1648, 1672, 1691, 1696, 3018, 3052, 3140, 3141, 3146, 3149, 3151, 3168, 3170, 3186, 3188, 3203, 3235, 3235, 3236
Zero-point energy: 165.6 kcal/mol
Entropy at 298.15 K (vibrations below 60 cm^-1 counted as 60): 569.3 J/(mol K)
Rotational constants (GHz): 0.776, 0.131, 0.113

C=CC/C=C/C=C/C=C/c1ccccc1, C15H16

Frequencies (harmonic, cm-1): 18, 31, 45, 48, 105, 119, 132, 172, 197, 233, 270, 288, 327, 372, 408, 424, 459, 514, 548, 572, 600, 628, 634, 700, 758, 809, 848, 852, 858, 893, 919, 927, 933, 943, 946, 985, 986, 1003, 1016, 1023, 1025, 1049, 1049, 1100, 1123, 1161, 1167, 1174, 1199, 1203, 1237, 1248, 1296, 1320, 1324, 1326, 1330, 1333, 1352, 1363, 1393, 1451, 1476, 1483, 1532, 1621, 1641, 1650, 1674, 1690, 1699, 3014, 3053, 3135, 3138, 3139, 3141, 3145, 3146, 3156, 3157, 3172, 3182, 3191, 3199, 3209, 3241
Zero-point energy: 163.9 kcal/mol
Entropy at 298.15 K (vibrations below 60 cm^-1 counted as 60): 514.2 J/(mol K)
Rotational constants (GHz): 2.707, 0.136, 0.133

C=CC/C=C/C=C/C=C\c1ccccc1, C15H16

Frequencies (harmonic, cm-1): 23, 29, 53, 66, 83, 108, 136, 174, 217, 251, 265, 279, 383, 387, 414, 433, 471, 488, 543, 549, 626, 663, 697, 713, 747, 786, 816, 834, 862, 888, 908, 937, 938, 949, 958, 988, 992, 1005, 1016, 1021, 1028, 1049, 1068, 1097, 1105, 1132, 1172, 1180, 1200, 1210, 1225, 1250, 1278, 1302, 1322, 1322, 1327, 1332, 1356, 1358, 1446, 1456, 1479, 1480, 1530, 1616, 1631, 1651, 1673, 1686, 1697, 3024, 3071, 3135, 3138, 3141, 3143, 3145, 3153, 3163, 3170, 3174, 3182, 3191, 3199, 3208, 3236
Zero-point energy: 164.1 kcal/mol
Entropy at 298.15 K (vibrations below 60 cm^-1 counted as 60): 514.1 J/(mol K)
Rotational constants (GHz): 1.589, 0.167, 0.155